# Computed conformers (isolated molecules, atoms numbered as in the SMILES, hydrogens last, from a machine-learned potential, ±0.4 kJ/mol)

## O=C(O)CC#[N+][O-]

| conformer | shape | relative energy (kJ/mol) |
| --- | --- | --- |
| 1 | O1-C2-O3-H8 0°; O1-C2-C4-C5 -156° | 0.0 |
| 2 | O1-C2-O3-H8 180°; O1-C2-C4-C5 -179° | 16.2 |

## [O-][N+]#CC1CCC1

| conformer | shape | relative energy (kJ/mol) |
| --- | --- | --- |
| 1 | differs in other angles | 0.0 |
| 2 | differs in other angles | 4.3 |

## [O-][N+]#CCCO

| conformer | shape | relative energy (kJ/mol) |
| --- | --- | --- |
| 1 | C3-C4-C5-O6 64°; C4-C5-O6-H11 -71° | 0.0 |
| 2 | C3-C4-C5-O6 -180°; C4-C5-O6-H11 -179° | 2.0 |
| 3 | C3-C4-C5-O6 178°; C4-C5-O6-H11 77° | 3.6 |

## C=C(C)C(Cl)Cl

| conformer | shape | relative energy (kJ/mol) |
| --- | --- | --- |
| 1 | C1-C2-C4-Cl5 -119° | 0.0 |
| 2 | C1-C2-C4-Cl5 -12° | 6.2 |

## C=CCC(Cl)Cl

| conformer | shape | relative energy (kJ/mol) |
| --- | --- | --- |
| 1 | C1-C2-C3-C4 -115°; C2-C3-C4-Cl5 -64° | 0.0 |
| 2 | C1-C2-C3-C4 -120°; C2-C3-C4-Cl5 66° | 2.1 |
| 3 | C1-C2-C3-C4 119°; C2-C3-C4-Cl5 -62° | 2.6 |
| 4 | C1-C2-C3-C4 3°; C2-C3-C4-Cl5 -168° | 6.4 |
| 5 | C1-C2-C3-C4 0°; C2-C3-C4-Cl5 -63° | 12.3 |

## CC(=O)NC(Cl)Cl

| conformer | shape | relative energy (kJ/mol) |
| --- | --- | --- |
| 1 | C1-C2-N4-C5 177°; C2-N4-C5-Cl6 124° | 0.0 |
| 2 | C1-C2-N4-C5 -15°; C2-N4-C5-Cl6 -81° | 9.9 |
| 3 | C1-C2-N4-C5 12°; C2-N4-C5-Cl6 -63° | 17.8 |
| 4 | C1-C2-N4-C5 174°; C2-N4-C5-Cl6 64° | 21.1 |